## Torsional energies (computed, isolated molecules, the rest relaxed at each angle, atoms numbered as in the SMILES, hydrogens last, ±0.1 kcal/mol)

### C/C=C/OC(C)=O

C3-O4-C5-C6 angle (degrees): relative energy (kcal/mol)
0: 6.7
30: 7.4
60: 10.1
90: 11.4
120: 7.7
150: 2.2
180: 0.0
210: 2.2
240: 7.7
270: 11.4
300: 10.1
330: 7.4

### CS(=O)(=O)c1nccc(F)n1

C1-S2-C5-N6 angle (degrees): relative energy (kcal/mol)
0: 0.0
30: 0.4
60: 1.4
90: 2.2
120: 1.4
150: 0.5
180: 0.1
210: 0.5
240: 1.4
270: 2.2
300: 1.4
330: 0.4

### CC[C@@H](C)O

C1-C2-C3-C4 angle (degrees): relative energy (kcal/mol)
0: 5.2
30: 2.7
60: 0.5
90: 1.5
120: 3.4
150: 1.5
180: 0.0
210: 2.4
240: 5.0
270: 2.6
300: 0.8
330: 2.6

### C[C@@H](S)C#N

C1-C2-S3-H10 angle (degrees): relative energy (kcal/mol)
0: 1.9
30: 0.9
60: 0.0
90: 0.6
120: 1.4
150: 0.7
180: 0.1
210: 0.9
240: 1.9
270: 1.5
300: 1.0
330: 1.5

### C/N=C(/C)[S@@](C)=O

N2-C3-S5-C6 angle (degrees): relative energy (kcal/mol)
0: 9.4
30: 6.3
60: 1.6
90: 0.0
120: 1.4
150: 3.8
180: 3.8
210: 3.5
240: 3.1
270: 2.6
300: 4.1
330: 8.6